A distorted molecule, calculated positions (Å) and forces (kcal/mol/Å, ±0.2). Atoms in the order of the SMILES, hydrogens last

**NC(=O)Cc1ccc(F)cc1**

Energy above the relaxed shape: 28.6 kcal/mol

19
positions, forces
N 1.929 1.322 1.517 22.7 155.9 13.2
C 0.570 1.628 1.747 53.3 -122.2 -19.2
O 0.071 2.671 1.954 -12.9 49.6 7.4
C -0.169 0.247 1.735 -52.0 17.1 1.8
C -0.377 -0.279 0.310 -3.9 10.3 -4.4
C -1.063 0.474 -0.644 6.5 14.1 -34.1
C -1.151 0.021 -2.031 -45.5 107.6 51.4
C -0.649 -1.135 -2.366 15.1 -54.1 14.1
F -0.884 -1.607 -3.569 6.4 -15.0 -29.3
C -0.027 -1.913 -1.410 21.0 -36.1 1.3
C 0.133 -1.526 -0.110 -26.2 57.6 -4.5
H 2.236 0.516 1.059 2.1 -26.7 -17.0
H 2.543 2.283 1.330 -45.2 -84.0 12.8
H 0.259 -0.535 2.395 1.5 16.1 -9.8
H -1.186 0.522 2.140 21.1 -12.6 -5.6
H -1.430 1.501 -0.409 4.4 -24.3 -2.7
H -1.676 0.629 -2.796 9.0 -9.2 17.7
H 0.370 -2.876 -1.647 1.1 -10.3 -12.3
H 0.615 -2.061 0.634 21.7 -34.0 19.2